Enthalpies of isomers, computed (isolated molecules, 298.15 K, ±0.011 eV):

C16H22Br2N2OS

isomer: relative enthalpy (eV)
- C=C[C@H]1C[C@@H](N)C[C@H](N(C)[C@H]2Cc3c(coc3Br)C[C@@H]2Br)S1: 0.000
- C=C[C@H]1C[C@H](N)C[C@H](N(C)[C@@H]2Cc3c(coc3Br)C[C@H]2Br)S1: 0.006
- C=C[C@H]1C[C@H](N)C[C@H](N(C)[C@H]2Cc3c(coc3Br)C[C@@H]2Br)S1: 0.037

C5H7N3S

- NC/C=C/c1ncns1: 0.000
- NC/C=C\c1ncns1: 0.067